Relaxed molecules: calculated positions (Å); atoms in the order of the SMILES, hydrogens last

## NC/C(O)=C\c1cccs1

Bonds of each atom but hydrogen, with their lengths:
N1: C2 1.466, H11 1.009, H12 1.011
C2: N1 1.466, C3 1.507, H13 1.092, H14 1.090
C3: C2 1.507, O4 1.356, C5 1.341
O4: C3 1.356, H15 0.973
C5: C3 1.341, C6 1.455, H16 1.082
C6: C5 1.455, C7 1.374, S10 1.728
C7: C6 1.374, C8 1.422, H17 1.079
C8: C7 1.422, C9 1.365, H18 1.079
C9: C8 1.365, S10 1.711, H19 1.076
S10: C6 1.728, C9 1.711

Angles: N1–C2–C3 109°, C2–C3–O4 114°, C2–C3–C5 126°, O4–C3–C5 120°, C3–C5–C6 125°, C5–C6–C7 131°, C5–C6–S10 119°, C7–C6–S10 110°, C6–C7–C8 113°, C7–C8–C9 113°, C8–C9–S10 111°, C6–S10–C9 93°

C3=C5 E: O4 and C6 on opposite sides

Positions:
N1 -1.358 -1.695 -2.171
C2 -1.044 -0.622 -1.223
C3 -1.047 -1.197 0.170
O4 -1.920 -2.220 0.340
C5 -0.293 -0.785 1.200
C6 0.625 0.343 1.164
C7 0.522 1.560 0.534
C8 1.645 2.404 0.752
C9 2.585 1.827 1.557
S10 2.113 0.254 2.038
H11 -1.711 -1.321 -3.039
H12 -0.530 -2.233 -2.388
H13 -1.836 0.126 -1.302
H14 -0.094 -0.121 -1.411
H15 -2.183 -2.479 -0.560
H16 -0.380 -1.337 2.127
H17 -0.348 1.857 -0.030
H18 1.741 3.400 0.347
H19 3.518 2.242 1.895

## COCC[C@H](C)OC(=O)Cc1ccc(F)cc1

Bonds of each atom but hydrogen, with their lengths:
C1: O2 1.410, H18 1.094, H19 1.094, H20 1.087
O2: C1 1.410, C3 1.411
C3: O2 1.411, C4 1.513, H21 1.096, H22 1.096
C4: C3 1.513, C5 1.516, H23 1.092, H24 1.091
C5: C4 1.516, C6 1.511, O7 1.450, H25 1.088
C6: C5 1.511, H26 1.090, H27 1.088, H28 1.089
O7: C5 1.450, C8 1.339
C8: O7 1.339, O9 1.205, C10 1.510
O9: C8 1.205
C10: C8 1.510, C11 1.510, H29 1.089, H30 1.087
C11: C10 1.510, C12 1.395, C17 1.394
C12: C11 1.395, C13 1.389, H31 1.083
C13: C12 1.389, C14 1.384, H32 1.079
C14: C13 1.384, F15 1.344, C16 1.381
F15: C14 1.344
C16: C14 1.381, C17 1.391, H33 1.080
C17: C11 1.394, C16 1.391, H34 1.082

Angles: C1–O2–C3 111°, O2–C3–C4 108°, C3–C4–C5 113°, C4–C5–C6 113°, C4–C5–O7 106°, C6–C5–O7 109°, C5–O7–C8 117°, O7–C8–O9 125°, O7–C8–C10 111°, O9–C8–C10 124°, C8–C10–C11 109°, C10–C11–C12 120°, C10–C11–C17 121°, C12–C11–C17 119°, C11–C12–C13 121°, C12–C13–C14 118°, C13–C14–F15 119°, C13–C14–C16 122°, F15–C14–C16 119°, C14–C16–C17 118°, C11–C17–C16 121°

C5 [C@H]: H25, C6, O7 anticlockwise seen from C4

Positions:
C1 1.505 -0.399 2.328
O2 1.448 0.836 1.651
C3 0.153 1.393 1.703
C4 0.127 2.626 0.826
C5 0.489 2.326 -0.615
C6 0.412 3.538 -1.514
O7 -0.466 1.331 -1.063
C8 -0.037 0.466 -1.991
O9 1.030 0.529 -2.547
C10 -1.044 -0.640 -2.196
C11 -0.874 -1.676 -1.111
C12 0.265 -2.481 -1.087
C13 0.452 -3.425 -0.085
C14 -0.518 -3.548 0.894
F15 -0.345 -4.460 1.866
C16 -1.655 -2.764 0.909
C17 -1.824 -1.823 -0.102
H18 1.251 -0.282 3.386
H19 0.820 -1.124 1.878
H20 2.524 -0.768 2.244
H21 -0.581 0.661 1.348
H22 -0.105 1.655 2.736
H23 -0.868 3.074 0.867
H24 0.838 3.359 1.209
H25 1.477 1.873 -0.665
H26 -0.591 3.964 -1.494
H27 0.664 3.268 -2.537
H28 1.117 4.296 -1.175
H29 -2.050 -0.225 -2.163
H30 -0.863 -1.075 -3.176
H31 1.017 -2.362 -1.857
H32 1.327 -4.056 -0.055
H33 -2.386 -2.892 1.693
H34 -2.707 -1.198 -0.105